## Enthalpies of isomers of C13H17NO2 (computed, gas phase, 298.15 K, from a machine-learned potential, ±0.03 eV)

| isomer | enthalpy above the lowest of these (eV) |
| --- | --- |
| CC(=O)N[C@@H]1C[C@@H](Cc2ccccc2)CO1 | 0.000 |
| CC(=O)CN(C)C(=O)CCc1ccccc1 | 0.099 |
| C=CO[C@@H](/C=C/N(C)C)Oc1ccccc1 | 2.441 |